# Conformers of CCCN[C@H]1[C@H]2CCC[C@H]2S[C@@H]1Cl, calculated (isolated molecules, atoms numbered as in the SMILES, hydrogens last, ±0.4 kJ/mol)

| conformer | shape | relative energy (kJ/mol) |
| --- | --- | --- |
| 1 | C1-C2-C3-N4 178°; C2-C3-N4-C5 172°; C3-N4-C5-C6 67° | 0.0 |
| 2 | C1-C2-C3-N4 64°; C2-C3-N4-C5 175°; C3-N4-C5-C6 67° | 0.3 |
| 3 | C1-C2-C3-N4 179°; C2-C3-N4-C5 178°; C3-N4-C5-C6 166° | 0.8 |
| 4 | C1-C2-C3-N4 -65°; C2-C3-N4-C5 -180°; C3-N4-C5-C6 167° | 0.9 |
| 5 | C1-C2-C3-N4 178°; C2-C3-N4-C5 58°; C3-N4-C5-C6 62° | 3.3 |